**Deprotonation enthalpies of CN(C)CN=CCCO, computed (gas phase, 298.15 K, from a machine-learned potential, ±0.5 kcal/mol)**

ion formed: atom, deprotonation enthalpy (kcal/mol)
CN(C)CN=CCC[O-]: O, 371.4